Geometry (computed, isolated molecules, Å, at the energy minimum)

CC(=O)NC[C@H](C1CC1)[C@H]1CSCO[C@@H]1CO[C@@H]1CC[C@@H](F)CC1, C18H30FNO3S:

Rotational constants (GHz): 0.316, 0.142, 0.115

54
CC(=O)NC[C@H](C1CC1)[C@H]1CSCO[C@@H]1CO[C@@H]1CC[C@@H](F)CC1
F -4.9532 2.7464 -0.4981
H -3.3984 -2.0956 0.6448
H -3.3362 4.1959 -1.9012
H 0.7160 0.0216 0.8395
C -3.7110 3.2146 -0.0402
H 2.9766 -1.7420 -0.1840
C 2.6679 0.8570 0.6377
C -2.4924 2.2032 -1.9921
C -2.5755 -2.7278 0.9612
H 3.5650 -3.7002 1.4050
C 1.5947 -0.1475 0.2087
H -2.2869 0.1765 0.7823
S 4.1424 0.7504 -0.4141
N -0.1752 -2.6577 0.6578
H 1.6469 -1.5738 2.5708
H 1.5435 -3.6311 0.0177
H -0.1634 -2.9949 1.6034
C -2.7783 0.8875 0.1175
H 4.5755 -1.4316 1.6246
H 2.9428 1.9203 -2.1332
H 4.0109 0.6589 -2.7699
H -2.2108 2.5825 1.3192
H -3.8186 1.9599 1.6859
H 0.1840 1.6194 -2.4404
C -1.8696 1.1628 -1.0674
C 3.2775 0.8906 -2.0023
H -2.8757 -3.7682 0.8410
C 3.8298 -1.7148 2.3530
H -1.8202 2.4227 -2.8228
C 1.0750 -2.6502 -0.0813
C 1.1455 0.1395 -1.2272
H 0.4132 -0.6079 -1.5273
H 0.8214 -2.5131 -1.1284
H -3.9198 4.1356 0.5053
H -2.3567 -2.5492 2.0127
H -3.3989 1.7749 -2.4239
H -3.6931 0.4211 -0.2517
H 2.9678 -3.6162 3.1230
C -1.3843 -2.4646 0.0718
H 3.9876 -1.3266 3.3482
O 2.2177 -0.0172 -2.1636
C 3.2177 -3.0806 2.2196
H 1.1509 2.3242 -1.1486
H 3.0105 0.6573 1.6501
H -1.6944 0.2299 -1.6075
C 2.0694 -1.5978 0.4097
C -2.8332 3.4875 -1.2429
C 2.4166 -1.8578 1.8607
O -0.6320 1.6416 -0.5249
C -3.1178 2.1666 0.8769
H 2.2792 1.8744 0.6159
C 0.4742 1.5066 -1.3917
H -1.9161 3.9597 -0.8850
O -1.5089 -2.1227 -1.0943

CC(=O)NC[C@H](C1CC1)[C@@H]1CSCO[C@H]1CO[C@@H]1CC[C@@H](F)CC1, C18H30FNO3S:

Rotational constants (GHz): 0.341, 0.124, 0.110

54
CC(=O)NC[C@H](C1CC1)[C@@H]1CSCO[C@H]1CO[C@@H]1CC[C@@H](F)CC1
C -3.9825 2.7252 -1.7823
C -1.5249 2.7497 -0.1764
H 2.9206 -2.3205 2.8449
H 4.4100 -0.8281 -1.5666
H 1.3893 -2.7738 -0.6985
H 3.7424 -3.7144 -0.6617
C -2.8848 2.5483 0.4701
H -0.8432 3.2346 0.5328
H -0.6811 3.7470 -1.9061
H 1.9789 0.1674 -1.0306
H -2.7739 1.9205 1.3541
H -4.6617 2.2459 -2.4880
H -3.2605 3.5197 0.7948
C -0.7777 -0.9056 -2.3978
C 0.9023 0.0170 -0.9594
H 0.5844 1.9959 -1.6588
S -1.2602 -2.2852 -1.3368
C 4.1014 -2.7188 -0.4417
C 3.6943 -1.6140 -1.3756
H -0.9748 -2.1625 1.0182
O -1.0213 1.4476 -0.4677
H -2.7735 3.6419 -3.2854
H -3.5431 0.9098 -0.7695
O 0.5698 -0.5239 -2.2386
H -1.4812 -0.6161 0.3631
H 0.5170 -3.3847 1.5561
C 3.0809 -1.7002 -0.0074
C 1.6640 -1.2849 4.7803
H 2.7439 -1.1658 4.7194
H -0.8886 -1.2369 -3.4268
H 5.0898 -2.6777 -0.0095
C 0.6436 -0.9694 0.1907
H -4.8595 1.8317 -0.0523
H -1.4411 -0.0643 -2.1983
N 1.9426 -2.3657 2.6264
C -2.6360 2.9877 -2.4246
H 3.4238 -0.9632 0.7111
C -0.8108 -1.4564 0.2097
F -4.5606 3.9654 -1.4679
C -1.6533 3.6042 -1.4340
H 1.2009 -0.3224 4.9790
C 1.6442 -2.1430 0.1586
C 0.3600 1.4229 -0.7528
H 3.0561 -1.8649 -2.2101
H 1.4274 -1.9463 5.6116
H -2.2462 2.0367 -2.7945
C 1.5328 -3.0310 1.4025
H 0.8043 -0.4120 1.1215
C -3.8728 1.9174 -0.5067
H 0.9129 1.8769 0.0812
H -2.0068 4.5924 -1.1339
C 1.0581 -1.8641 3.5248
O -0.1489 -1.8877 3.3448
H 2.1732 -3.9022 1.2645

C1CS[C@@H]2SCCC[C@@H]2C1, C8H14S2:

Rotational constants (GHz): 1.589, 0.874, 0.695

24
C1CS[C@@H]2SCCC[C@@H]2C1
C -2.3039 -0.0140 -1.2076
C 1.1038 0.7867 0.3480
H -1.2720 1.8315 -0.8507
S 1.2014 -2.3918 -0.0387
C -1.3459 0.7219 1.0072
S -0.8550 -1.0103 -1.6409
H -2.7296 0.3111 -2.1563
H -3.0363 -0.6587 -0.7164
H 1.1813 1.6756 0.9783
H 3.2222 0.7357 -0.0209
C -0.0431 -0.0744 0.8739
H 3.3618 -1.6852 -0.5823
H -2.0794 0.1067 1.5379
H -1.0145 -1.9677 0.5390
C -0.2653 -1.3443 0.0449
H -1.1564 1.5950 1.6352
H 2.1825 -0.8683 -1.6100
C 2.4076 -1.1598 -0.5837
H 0.8734 1.1294 -0.6627
H 0.2360 -0.4211 1.8749
H -2.8645 1.7392 -0.1166
C 2.4416 0.0557 0.3277
H 2.7096 -0.2610 1.3383
C -1.9553 1.1681 -0.3185

COCC/C=C/OC(C)=O, C7H12O3:

Rotational constants (GHz): 3.684, 0.419, 0.396

22
COCC/C=C/OC(C)=O
C 3.3591 -0.1444 3.0347
H 3.8995 -0.5754 2.1949
H -2.0779 1.6120 -0.3969
O -1.2037 0.4801 -2.5570
H -0.7574 0.3516 -4.5222
O 1.5026 0.2342 1.6590
C 1.8869 -0.3271 2.8341
C -1.8975 -0.1813 -1.5223
H -0.4646 -0.3105 2.0788
H 3.6586 -0.6208 3.9608
C -1.2998 -0.2194 -3.7747
H 3.5919 0.9179 3.0661
H -2.2998 0.1429 0.5491
O 1.1359 -0.8829 3.5885
H -0.8585 -1.2174 -3.6921
H -1.5139 -1.2027 -1.4073
C 0.1589 0.1589 1.3332
C -1.6987 0.6005 -0.2383
C -0.2628 0.6533 0.1762
H -2.3429 -0.3246 -4.0892
H 0.4484 1.1000 -0.5058
H -2.9642 -0.2447 -1.7696

COCC/C=C\OC(C)=O, C7H12O3:

Rotational constants (GHz): 4.141, 0.435, 0.415

22
COCC/C=C\OC(C)=O
C -0.1169 -1.3338 0.9811
C -2.6471 3.0228 -0.8551
O 1.1176 -1.6385 0.4291
H 3.1276 -4.1413 -0.1882
H -1.5203 0.0972 1.4359
C 1.4983 -2.9435 0.4472
H -0.9404 1.1769 -1.4129
H -0.0734 2.6749 -1.0217
H -0.6536 -2.1779 1.3820
H 1.1114 0.7775 -0.0355
O -1.8044 2.3469 0.0471
O 0.8280 -3.8303 0.8987
C 2.8567 -3.0924 -0.1646
C 0.1802 1.0984 0.4294
H -2.9880 2.3552 -1.6524
H -2.1357 3.8772 -1.3096
H 3.5806 -2.5318 0.4234
C -0.6516 1.8469 -0.5937
H 2.8557 -2.6780 -1.1702
C -0.5510 -0.0785 0.9920
H 0.4326 1.7941 1.2324
H -3.5065 3.3782 -0.2944

FC/N=C/C1CC1, C5H8FN:

Rotational constants (GHz): 7.645, 1.210, 1.145

15
FC/N=C/C1CC1
H 1.8017 1.5181 -0.1668
H -2.7453 -1.2901 1.6588
N -1.6127 -0.2345 0.3119
C -2.2670 -0.3164 1.5708
H -3.0128 0.4740 1.6343
C -0.3566 -0.0517 0.2720
C 1.7700 -0.5064 -1.0599
H 2.1600 -0.9569 -0.1593
H 0.2409 0.0439 1.1813
C 1.5563 0.9705 -1.0645
H -0.2495 -0.0462 -1.8847
H 2.0696 -0.9844 -1.9787
H 1.7091 1.5098 -1.9857
C 0.3641 0.0443 -1.0016
F -1.4279 -0.1739 2.6723